# Electron affinities of radicals (computed, isolated molecules, 298.15 K, ±0.02 eV)

{"radical": "[CH2]C(=O)c1cscc1C(F)(F)F", "anion": "[CH2-]C(=O)c1cscc1C(F)(F)F", "electron_affinity_ev": 2.289}
{"radical": "[CH2]C(=O)c1cscc1C1CC1", "anion": "[CH2-]C(=O)c1cscc1C1CC1", "electron_affinity_ev": 2.145}
{"radical": "[CH2]C(=O)c1cscc1F", "anion": "[CH2-]C(=O)c1cscc1F", "electron_affinity_ev": 2.186}
{"radical": "[CH2]C(=O)c1cscc1N", "anion": "[CH2-]C(=O)c1cscc1N", "electron_affinity_ev": 2.230}
{"radical": "CC(=O)c1cscc1[NH]", "anion": "CC(=O)c1cscc1[NH-]", "electron_affinity_ev": 1.854}